Computed acidities of C=C(C)C=CCS (isolated molecules, 298.15 K, ±1.8 kJ/mol)

ion formed,atom,deprotonation enthalpy (kJ/mol)
C=C(C)C=CC[S-],S,1465.8